## Enthalpies of isomers (computed, isolated molecules, 298.15 K, ±0.011 eV)

### C12H8N2O2

| isomer | enthalpy above the lowest of these (eV) |
| --- | --- |
| C#C/C=N\OC(=O)Cc1ccc(C#N)cc1 | 0.000 |
| C#C/C=N/OC(=O)Cc1ccc(C#N)cc1 | 0.000 |

### C9H18O3S2Si

| isomer | enthalpy above the lowest of these (eV) |
| --- | --- |
| COC(=O)[C@H]1SC[C@H]([Si](C)(C)C)[C@H](O)S1 | 0.210 |
| COC(=O)[C@H]1SC[C@H]([Si](C)(C)C)[C@@H](O)S1 | 0.155 |
| COC(=O)[C@H]1SC[C@@H]([Si](C)(C)C)[C@H](O)S1 | 0.165 |
| COC(=O)[C@H]1SC[C@@H]([Si](C)(C)C)[C@@H](O)S1 | 0.000 |